**Computed geometry of Cc1ccc(CC(=C=O)CN)cc1, C11H13NO (isolated molecules, Å, at the energy minimum)**

26
C11H13NO
C -1.553 0.162 -1.582
H 2.099 -0.836 -0.882
H 1.135 -2.325 1.024
H 0.069 1.295 1.654
C -1.221 -0.466 -0.384
C 0.460 -1.485 1.194
H -0.944 0.357 -4.660
H -0.440 -1.874 1.669
C 0.092 -0.841 -0.119
C 2.330 -0.692 2.574
H -0.661 -0.064 4.131
H -1.930 1.537 -3.803
C 1.068 -0.564 -1.077
H 1.010 1.392 3.141
O 3.418 -0.873 2.957
N -0.880 0.360 3.239
H -0.222 1.862 -4.108
H 1.506 0.263 -3.003
C -0.584 0.432 -2.544
C 1.109 -0.490 2.134
C 0.355 0.742 2.552
H -2.581 0.446 -1.769
H -1.985 -0.660 0.357
C 0.735 0.060 -2.271
H -1.444 1.178 3.426
C -0.941 1.085 -3.849

Rotational constants (GHz): 1.508, 0.426, 0.366